Molecules relaxed and distorted, calculated positions (Å). Atoms in the order of the SMILES, hydrogens last

CC/C=C/C=C/C=C\Cl

8.547 eV higher:
atom x y z
C1 0.674 -1.124 -3.549
C2 0.466 -1.527 -2.131
C3 -0.243 -0.553 -1.259
C4 0.271 -0.634 -0.161
C5 -0.467 0.495 0.816
C6 -0.094 0.885 1.800
C7 -0.908 1.641 2.875
C8 -0.538 2.062 4.158
Cl9 1.021 1.511 4.726
H10 1.304 -1.749 -4.375
H11 1.458 -0.285 -3.276
H12 0.080 -0.620 -4.117
H13 -0.212 -2.672 -2.212
H14 1.347 -2.045 -1.709
H15 -1.310 -0.394 -1.704
H16 0.957 -0.999 0.253
H17 -1.477 0.854 0.282
H18 0.770 0.432 2.272
H19 -1.672 2.089 2.492
H20 -1.319 2.724 4.735

Relaxed:
atom x y z
C1 0.840 -1.062 -3.541
C2 0.442 -1.750 -2.237
C3 -0.294 -0.830 -1.317
C4 0.136 -0.467 -0.100
C5 -0.583 0.439 0.769
C6 -0.152 0.802 1.994
C7 -0.888 1.707 2.843
C8 -0.532 2.111 4.068
Cl9 0.917 1.601 4.854
H10 1.364 -1.752 -4.201
H11 1.493 -0.212 -3.346
H12 -0.039 -0.694 -4.070
H13 -0.189 -2.611 -2.469
H14 1.328 -2.133 -1.729
H15 -1.233 -0.421 -1.682
H16 1.073 -0.867 0.273
H17 -1.522 0.839 0.399
H18 0.784 0.408 2.369
H19 -1.822 2.103 2.463
H20 -1.123 2.790 4.660

C=CC[C@H]1CC[C@@H](c2ccc(F)cc2)C1=O

Relaxed:
atom x y z
C1 -1.914 -2.476 -0.846
C2 -1.319 -1.927 0.212
C3 -0.184 -2.551 0.962
C4 1.077 -1.683 0.950
C5 1.668 -1.349 -0.419
C6 2.366 0.005 -0.214
C7 1.446 0.782 0.729
C8 0.306 1.537 0.073
C9 0.014 1.446 -1.286
C10 -1.060 2.140 -1.840
C11 -1.838 2.922 -1.012
F12 -2.876 3.596 -1.537
C13 -1.584 3.036 0.344
C14 -0.511 2.337 0.878
C15 0.840 -0.325 1.603
O16 0.257 -0.149 2.644
H17 -1.601 -3.438 -1.230
H18 -2.735 -1.983 -1.347
H19 -1.663 -0.961 0.570
H20 -0.474 -2.698 2.004
H21 0.045 -3.531 0.539
H22 1.840 -2.169 1.568
H23 2.352 -2.117 -0.776
H24 0.862 -1.259 -1.148
H25 3.325 -0.154 0.283
H26 2.567 0.531 -1.145
H27 1.988 1.471 1.376
H28 0.619 0.832 -1.937
H29 -1.292 2.075 -2.892
H30 -2.216 3.659 0.959
H31 -0.307 2.401 1.938

1.768 eV higher:
atom x y z
C1 -1.969 -2.422 -0.814
C2 -1.287 -1.913 0.210
C3 -0.243 -2.576 0.938
C4 1.080 -1.723 0.934
C5 1.690 -1.334 -0.452
C6 2.458 -0.043 -0.144
C7 1.439 0.789 0.738
C8 0.301 1.473 0.030
C9 0.042 1.476 -1.320
C10 -1.133 2.136 -1.808
C11 -1.910 2.896 -1.016
F12 -2.936 3.642 -1.565
C13 -1.587 3.014 0.333
C14 -0.535 2.330 0.902
C15 0.811 -0.304 1.591
O16 0.245 -0.138 2.687
H17 -1.606 -3.482 -1.259
H18 -2.754 -2.008 -1.343
H19 -1.653 -1.003 0.588
H20 -0.491 -2.699 1.979
H21 0.091 -3.580 0.578
H22 1.824 -2.145 1.631
H23 2.334 -2.139 -0.741
H24 0.864 -1.265 -1.161
H25 3.318 -0.168 0.272
H26 2.603 0.595 -1.155
H27 2.015 1.477 1.369
H28 0.597 0.738 -1.959
H29 -1.319 2.152 -2.892
H30 -2.230 3.703 0.972
H31 -0.373 2.418 1.956

CN(C)/C=C\C=C/CC(=O)O

2.417 eV higher:
atom x y z
C1 1.732 -0.777 0.683
N2 0.297 -1.131 0.295
C3 -0.057 -2.406 0.805
C4 0.221 -1.098 -1.230
C5 0.358 -0.083 -1.912
C6 0.619 1.391 -1.579
C7 -0.267 2.163 -0.680
C8 -1.581 1.647 -0.178
C9 -1.490 1.648 1.446
O10 -2.067 2.569 2.005
O11 -0.841 0.659 1.851
H12 1.995 0.211 0.275
H13 1.745 -0.817 1.761
H14 2.454 -1.428 0.374
H15 -0.049 -2.291 1.928
H16 -1.032 -2.682 0.493
H17 0.642 -3.167 0.567
H18 -0.039 -2.048 -1.651
H19 0.200 -0.187 -3.010
H20 1.466 1.801 -1.921
H21 0.154 3.128 -0.476
H22 -1.823 0.760 -0.542
H23 -2.298 2.327 -0.492
H24 -0.442 0.089 1.204

Relaxed:
atom x y z
C1 1.724 -0.779 0.682
N2 0.368 -1.140 0.253
C3 -0.025 -2.426 0.822
C4 0.203 -1.116 -1.158
C5 0.322 -0.036 -1.939
C6 0.588 1.346 -1.506
C7 -0.211 2.096 -0.738
C8 -1.536 1.679 -0.175
C9 -1.515 1.691 1.345
O10 -2.008 2.565 2.004
O11 -0.879 0.659 1.913
H12 1.980 0.205 0.301
H13 1.748 -0.744 1.770
H14 2.460 -1.508 0.329
H15 0.010 -2.361 1.908
H16 -1.044 -2.662 0.525
H17 0.638 -3.235 0.495
H18 -0.027 -2.073 -1.614
H19 0.244 -0.207 -3.005
H20 1.487 1.809 -1.899
H21 0.097 3.111 -0.516
H22 -1.803 0.685 -0.537
H23 -2.303 2.388 -0.480
H24 -0.519 0.052 1.220

CC(C)[C@H]1CC[C@H]1O

Relaxed:
atom x y z
C1 -0.818 1.003 -1.916
C2 -0.266 0.988 -0.496
C3 -1.091 1.880 0.423
C4 -0.229 -0.430 0.032
C5 0.697 -1.480 -0.628
C6 0.959 -2.059 0.780
C7 0.473 -0.722 1.376
O8 1.531 0.208 1.556
H9 -1.847 0.637 -1.930
H10 -0.817 2.013 -2.326
H11 -0.227 0.370 -2.579
H12 0.759 1.363 -0.512
H13 -0.676 1.892 1.431
H14 -1.116 2.905 0.054
H15 -2.121 1.521 0.478
H16 -1.247 -0.828 0.087
H17 0.262 -2.143 -1.373
H18 1.588 -1.008 -1.039
H19 1.976 -2.356 1.032
H20 0.273 -2.869 1.020
H21 -0.152 -0.764 2.270
H22 2.093 -0.119 2.261

0.147 eV higher:
atom x y z
C1 -0.818 1.003 -1.916
C2 -0.266 0.988 -0.496
C3 -1.091 1.880 0.423
C4 -0.229 -0.430 0.032
C5 0.697 -1.480 -0.628
C6 0.959 -2.059 0.780
C7 0.473 -0.722 1.376
O8 1.531 0.208 1.556
H9 -1.847 0.637 -1.930
H10 -0.817 2.013 -2.326
H11 -0.227 0.370 -2.579
H12 0.759 1.363 -0.512
H13 -0.676 1.892 1.431
H14 -1.116 2.905 0.054
H15 -2.039 1.549 0.474
H16 -1.247 -0.828 0.087
H17 0.262 -2.143 -1.373
H18 1.588 -1.008 -1.039
H19 1.976 -2.356 1.032
H20 0.273 -2.869 1.020
H21 -0.152 -0.764 2.270
H22 2.093 -0.119 2.261

COC[C@](O)(CC(C)C)OC

Relaxed:
atom x y z
C1 1.254 -2.367 -2.605
O2 0.591 -1.117 -2.489
C3 0.990 -0.360 -1.362
C4 0.035 -0.585 -0.190
O5 -1.279 -0.592 -0.668
C6 0.194 0.493 0.874
C7 -0.358 1.880 0.524
C8 -1.837 2.003 0.875
C9 0.442 2.955 1.253
O10 0.397 -1.863 0.317
C11 -0.454 -2.382 1.326
H12 0.867 -2.841 -3.503
H13 1.066 -2.998 -1.738
H14 2.330 -2.216 -2.717
H15 2.007 -0.614 -1.055
H16 0.952 0.687 -1.657
H17 -1.234 -1.022 -1.532
H18 1.265 0.554 1.086
H19 -0.283 0.153 1.796
H20 -0.252 2.045 -0.551
H21 -2.220 2.984 0.594
H22 -1.974 1.889 1.953
H23 -2.426 1.241 0.372
H24 0.045 3.948 1.043
H25 1.493 2.939 0.962
H26 0.390 2.799 2.333
H27 -0.251 -1.931 2.298
H28 -0.243 -3.447 1.387
H29 -1.502 -2.236 1.069

0.430 eV higher:
atom x y z
C1 1.268 -2.388 -2.621
O2 0.584 -1.114 -2.450
C3 1.014 -0.380 -1.353
C4 0.029 -0.568 -0.183
O5 -1.273 -0.582 -0.697
C6 0.200 0.494 0.886
C7 -0.343 1.899 0.530
C8 -1.827 1.998 0.850
C9 0.456 2.981 1.271
O10 0.419 -1.827 0.290
C11 -0.438 -2.394 1.353
H12 0.875 -2.833 -3.507
H13 1.090 -2.940 -1.759
H14 2.343 -2.186 -2.711
H15 2.024 -0.603 -1.089
H16 0.961 0.658 -1.650
H17 -1.220 -1.029 -1.518
H18 1.258 0.520 1.084
H19 -0.295 0.164 1.777
H20 -0.277 2.044 -0.527
H21 -2.224 2.980 0.580
H22 -1.974 1.881 1.934
H23 -2.442 1.290 0.396
H24 0.061 3.947 1.040
H25 1.531 2.941 0.934
H26 0.376 2.798 2.366
H27 -0.263 -1.952 2.293
H28 -0.221 -3.481 1.374
H29 -1.499 -2.250 1.064

C#CC[C@H](O)/C=C/C(=O)C#CC

0.779 eV higher:
atom x y z
C1 -4.161 -1.559 2.108
C2 -3.253 -1.117 1.369
C3 -2.206 -0.552 0.573
C4 -0.952 -0.428 1.411
O5 -1.175 0.428 2.494
C6 0.158 0.117 0.492
C7 0.808 1.313 0.814
C8 1.844 1.816 -0.084
O9 2.370 2.909 0.166
C10 2.272 1.060 -1.186
C11 2.633 0.416 -2.231
C12 3.054 -0.329 -3.384
H13 -4.891 -1.966 2.727
H14 -2.485 0.438 0.168
H15 -2.005 -1.197 -0.332
H16 -0.613 -1.409 1.735
H17 -1.931 0.096 2.985
H18 0.478 -0.420 -0.308
H19 0.500 1.915 1.650
H20 3.995 -0.816 -3.126
H21 3.267 0.347 -4.171
H22 2.309 -1.031 -3.687

Relaxed:
atom x y z
C1 -4.134 -1.555 2.092
C2 -3.287 -1.118 1.353
C3 -2.207 -0.565 0.541
C4 -0.926 -0.418 1.378
O5 -1.143 0.418 2.492
C6 0.167 0.152 0.539
C7 0.783 1.312 0.785
C8 1.847 1.851 -0.081
O9 2.378 2.920 0.154
C10 2.250 1.060 -1.237
C11 2.606 0.424 -2.201
C12 3.060 -0.322 -3.366
H13 -4.899 -1.948 2.715
H14 -2.491 0.419 0.166
H15 -2.015 -1.212 -0.316
H16 -0.623 -1.419 1.708
H17 -1.898 0.068 2.973
H18 0.454 -0.431 -0.329
H19 0.525 1.917 1.642
H20 3.971 -0.869 -3.129
H21 3.275 0.354 -4.191
H22 2.306 -1.036 -3.690